**Computed heats of reaction (isolated molecules, 298.15 K, ±3 kJ/mol)**

reaction                                                                           type                                                               heat of reaction (kJ/mol)  Gibbs energy of reaction (kJ/mol)
COC(C)(O)CC=CC(=O)COC(C)=O = CC(=O)CC=CC(=O)COC(C)=O + CO                          reverse of the addition of methanol to the carbonyl group          43.0                       -13.6
CC(=O)OCC(=O)C=CCC(C)(O)C#N = CC(=O)CC=CC(=O)COC(C)=O + C#N                        reverse of the addition of hydrogen cyanide to the carbonyl group  49.3                       -3.4
CS(=O)(=O)c1cc(Cl)c(CO)nn1 + Cl = CS(=O)(=O)c1ccc(CO)nn1 + ClCl                    reverse of the chlorination of the aromatic ring                   116.6                      113.2
CS(=O)(=O)c1cc([N+](=O)[O-])c(CO)nn1 + O = CS(=O)(=O)c1ccc(CO)nn1 + O[N+](=O)[O-]  reverse of the nitration of the aromatic ring with nitric acid     89.3                       81.4
CCC1CN(C(C)(C)CCl)CCO1 + Cl = CCC1CN(C(C)(C)C)CCO1 + ClCl                          reverse of the chlorination of a saturated carbon                  115.7                      113.7
CC + CCC1CN(C(C)C)CCO1 = CCC1CN(C(C)(C)C)CCO1 + C                                  reverse of the exchange of groups with methane                     -15.8                      -9.6
CCCN1CCN(C)CC1 = CN1CCN(C2CC2)CC1 + [H][H]                                         reverse of the opening of the three-membered ring with hydrogen    143.9                      111.8
ClCN1CCN(C2CC2)CC1 + Cl = CN1CCN(C2CC2)CC1 + ClCl                                  reverse of the chlorination of a saturated carbon                  122.3                      120.8
FCNc1cccc(Cl)c1 + Cl = FCNc1ccccc1 + ClCl                                          reverse of the chlorination of the aromatic ring                   123.5                      121.0
O=[N+]([O-])c1cccc(NCF)c1 + O = FCNc1ccccc1 + O[N+](=O)[O-]                        reverse of the nitration of the aromatic ring with nitric acid     128.4                      122.2
O=S(=O)(Nc1cnnnc1B(O)O)C1CCC(Cl)CC1 + Cl = O=S(=O)(Nc1cnnnc1B(O)O)C1CCCCC1 + ClCl  reverse of the chlorination of a saturated carbon                  129.9                      127.1
O=S(=O)(Nc1cnnnc1B(O)O)C1(Cl)CCCCC1 + Cl = O=S(=O)(Nc1cnnnc1B(O)O)C1CCCCC1 + ClCl  reverse of the chlorination of a saturated carbon                  116.3                      110.9